Computed electron affinities of radicals (gas phase, 298.15 K, ±2 kJ/mol)

radical: anion, electron affinity (kJ/mol)
- CCOC(=O)[N]CC#N: CCOC(=O)[N-]CC#N, 323
- CCOC(=O)N[CH]C#N: CCOC(=O)N[CH-]C#N, 145
- [S]c1nc(Br)cc(-c2ccccc2)n1: [S-]c1nc(Br)cc(-c2ccccc2)n1, 305
- N#C[CH]C(=O)CCc1ccccc1: N#C[CH-]C(=O)CCc1ccccc1, 288
- N#CCC(=O)[CH]Cc1ccccc1: N#CCC(=O)[CH-]Cc1ccccc1, 230
- [NH]c1cccc(F)c1C=NO: [NH-]c1cccc(F)c1C=NO, 217
- Nc1cccc(F)c1C=N[O]: Nc1cccc(F)c1C=N[O-], 217
- CCOC(=O)[C](N)C1CC1: CCOC(=O)[C-](N)C1CC1, 94
- CCOC(=O)C([NH])C1CC1: CCOC(=O)C([NH-])C1CC1, 124
- CCC1C[C](N)C(=O)O1: CCC1C[C-](N)C(=O)O1, 109
- CCC1CC([NH])C(=O)O1: CCC1CC([NH-])C(=O)O1, 145